Calculated electron affinities of radicals (isolated molecules, 298.15 K, ±0.02 eV):

| radical | anion | electron affinity (eV) |
| --- | --- | --- |
| CC(=O)[CH]C1CCC([N+](=O)[O-])CC1 | CC(=O)[CH-]C1CCC([N+](=O)[O-])CC1 | 2.158 |
| [CH2]C(=O)CC1CCC([N+](=O)[O-])CC1 | [CH2-]C(=O)CC1CCC([N+](=O)[O-])CC1 | 2.223 |
| CSC1[CH]C(=O)N(C(F)(F)F)C1 | CSC1[CH-]C(=O)N(C(F)(F)F)C1 | 2.532 |